Computed deprotonation enthalpies (gas phase, 298.15 K, machine-learned potential, ±0.5 kcal/mol)

O=C(O)CNC(=O)CC(=O)O:

ion formed: atom; deprotonation enthalpy (kcal/mol)
O=C([O-])CC(=O)NCC(=O)O: O; 319.1
O=C([O-])CNC(=O)CC(=O)O: O; 320.3
O=C(O)[CH-]C(=O)NCC(=O)O: C; 325.5
O=C(O)C[N-]C(=O)CC(=O)O: N; 333.4

Cc1nnnc2c(F)cc(C[N+](=O)[O-])cc12:

Cc1nnnc2c(F)cc([CH-][N+](=O)[O-])cc12: C; 320.5

Nc1ccc2cc(C=O)oc2c1:

[NH-]c1ccc2cc(C=O)oc2c1: N; 349.2

C#Cc1cc(SC)on1:

[C-]#Cc1cc(SC)on1: C; 363.6